# Computed electron affinities of radicals (gas phase, 298.15 K, ±2 kJ/mol)

radical	anion	electron affinity (kJ/mol)
[NH]CC1=CC(=O)C=CC1=O	[NH-]CC1=CC(=O)C=CC1=O	201
[NH]c1ccc(C2=CC(=O)C=CC2=O)cc1	[NH-]c1ccc(C2=CC(=O)C=CC2=O)cc1	256
[NH]C1=CC(=O)C=CC1=O	[NH-]C1=CC(=O)C=CC1=O	276
N#C[CH]C1=CC(=O)C=CC1=O	N#C[CH-]C1=CC(=O)C=CC1=O	295
[NH]C(=O)C1=CC(=O)C=CC1=O	[NH-]C(=O)C1=CC(=O)C=CC1=O	330